# Computed geometry of C=CCN(C)C(=O)CC(C)C, C9H17NO (gas phase, Å, at the energy minimum)

28
C=CCN(C)C(=O)CC(C)C C9H17NO
C 1.0929 -2.4016 0.8003
C 1.5830 -2.1670 -0.4142
C 1.8855 -0.8004 -0.9670
N 1.7544 0.2755 -0.0110
C 2.9148 0.5494 0.8141
C 0.5978 0.9688 0.2022
O 0.5263 1.8618 1.0332
C -0.5934 0.5912 -0.6634
C -1.9128 1.1290 -0.1226
C -2.2892 0.4329 1.1793
C -3.0089 0.9482 -1.1649
H 0.8829 -1.5926 1.4877
H 0.8931 -3.4086 1.1347
H 1.7862 -2.9949 -1.0843
H 1.2527 -0.6104 -1.8338
H 2.9124 -0.7871 -1.3410
H 2.6340 1.2712 1.5727
H 3.2600 -0.3695 1.2890
H 3.7256 0.9586 0.2095
H -0.6594 -0.4950 -0.7622
H -0.4125 0.9896 -1.6669
H -1.7810 2.1923 0.0808
H -3.2320 0.8206 1.5654
H -2.4122 -0.6404 1.0144
H -1.5246 0.5844 1.9388
H -3.1513 -0.1096 -1.3961
H -3.9590 1.3385 -0.8007
H -2.7653 1.4648 -2.0939

Rotational constants (GHz): 1.557, 0.699, 0.602